Molecules relaxed and distorted: calculated positions (Å); atoms in the order of the SMILES, hydrogens last

COC(=O)C(=O)CCC(=O)c1ccc(Cl)cc1

Relaxed:
28
positions
C -3.968 -1.670 -3.405
O -3.342 -1.277 -2.177
C -2.260 -1.978 -1.870
O -1.804 -2.884 -2.522
C -1.632 -1.528 -0.547
O -2.246 -0.841 0.230
C -0.249 -2.066 -0.280
C 0.490 -1.191 0.711
C 0.751 0.181 0.124
O 0.385 0.451 -1.002
C 1.469 1.190 0.955
C 1.685 2.461 0.416
C 2.346 3.434 1.146
C 2.794 3.129 2.427
Cl 3.624 4.339 3.342
C 2.590 1.876 2.985
C 1.923 0.908 2.243
H -4.306 -2.701 -3.339
H -3.267 -1.574 -4.229
H -4.807 -0.996 -3.529
H 0.286 -2.151 -1.222
H -0.365 -3.081 0.107
H -0.090 -1.072 1.628
H 1.443 -1.646 0.990
H 1.324 2.666 -0.582
H 2.516 4.419 0.737
H 2.947 1.665 3.982
H 1.763 -0.065 2.681

1.268 eV higher:
28
positions
C -3.968 -1.670 -3.405
O -3.342 -1.277 -2.177
C -2.260 -1.978 -1.870
O -1.804 -2.884 -2.522
C -1.706 -1.445 -0.453
O -2.246 -0.841 0.230
C -0.249 -2.066 -0.280
C 0.490 -1.191 0.711
C 0.751 0.181 0.124
O 0.385 0.451 -1.002
C 1.469 1.190 0.955
C 1.685 2.461 0.416
C 2.346 3.434 1.146
C 2.794 3.129 2.427
Cl 3.624 4.339 3.342
C 2.590 1.876 2.985
C 1.923 0.908 2.243
H -4.306 -2.701 -3.339
H -3.267 -1.574 -4.229
H -4.807 -0.996 -3.529
H 0.286 -2.151 -1.222
H -0.365 -3.081 0.107
H -0.090 -1.072 1.628
H 1.443 -1.646 0.990
H 1.324 2.666 -0.582
H 2.516 4.419 0.737
H 2.947 1.665 3.982
H 1.763 -0.065 2.681

CC(=O)/C=C/C(=O)CC(=O)O

2.501 eV higher:
19
positions
C -0.012 3.029 -1.140
C 0.603 2.276 0.029
O 1.351 2.722 0.747
C 0.093 0.968 0.273
C -0.851 0.263 -0.523
C -1.234 -1.118 -0.227
O -2.207 -1.613 -0.982
C -0.619 -1.941 0.835
C 0.658 -2.349 0.548
O 1.367 -2.151 -0.604
O 1.300 -3.109 1.556
H -1.081 3.131 -1.115
H 0.432 4.108 -1.123
H 0.327 2.568 -2.120
H 0.510 0.449 1.083
H -1.266 0.708 -1.349
H -1.250 -2.811 0.962
H -0.571 -1.471 1.805
H 2.178 -3.300 1.291

Relaxed:
19
positions
C 0.042 3.030 -1.161
C 0.566 2.273 0.028
O 1.356 2.767 0.809
C 0.109 0.878 0.256
C -0.782 0.240 -0.512
C -1.256 -1.142 -0.275
O -2.138 -1.607 -0.967
C -0.648 -1.959 0.846
C 0.755 -2.400 0.518
O 1.316 -2.221 -0.528
O 1.312 -3.049 1.556
H -1.045 3.096 -1.126
H 0.469 4.028 -1.156
H 0.312 2.519 -2.085
H 0.566 0.404 1.116
H -1.235 0.718 -1.372
H -1.262 -2.845 0.992
H -0.630 -1.407 1.786
H 2.194 -3.323 1.270

C(=C\c1cccs1)/Cc1ccccc1

11.521 eV higher:
26
positions
C -0.039 1.803 0.437
C 0.714 0.690 -0.169
C 2.021 0.905 -0.878
C 2.903 -0.143 -1.386
C 3.881 0.455 -1.953
C 4.366 2.055 -1.589
S 2.840 2.411 -0.766
C -1.386 1.403 1.155
C -1.840 0.125 0.830
C -2.569 -0.487 -0.206
C -3.045 -1.759 -0.353
C -2.785 -2.690 0.642
C -1.911 -2.369 1.669
C -1.570 -1.006 1.869
H 0.355 2.754 0.391
H 0.191 -0.442 -0.365
H 2.668 -1.006 -1.379
H 4.759 -0.133 -2.720
H 4.992 2.460 -1.854
H -1.952 2.151 0.521
H -1.275 1.807 2.189
H -2.820 0.245 -0.792
H -3.664 -1.976 -1.389
H -2.970 -3.684 0.516
H -1.499 -2.921 2.684
H -0.868 -0.515 2.836

Relaxed:
26
positions
C 0.015 1.648 0.410
C 0.762 0.726 -0.208
C 2.057 0.959 -0.823
C 2.836 0.022 -1.455
C 4.055 0.552 -1.960
C 4.184 1.886 -1.702
S 2.830 2.502 -0.850
C -1.327 1.395 1.041
C -1.806 -0.025 0.930
C -2.556 -0.437 -0.169
C -2.972 -1.758 -0.293
C -2.639 -2.688 0.686
C -1.889 -2.288 1.787
C -1.475 -0.965 1.905
H 0.378 2.669 0.477
H 0.402 -0.295 -0.276
H 2.536 -1.011 -1.550
H 4.797 -0.027 -2.486
H 4.997 2.540 -1.967
H -2.060 2.065 0.584
H -1.276 1.684 2.095
H -2.813 0.284 -0.934
H -3.555 -2.061 -1.151
H -2.964 -3.714 0.594
H -1.628 -3.004 2.554
H -0.889 -0.658 2.761